**Computed geometry (isolated molecules, Å, at the energy minimum)**

C=C(C)c1cc(SC)on1, C7H9NOS

19
C=C(C)c1cc(SC)on1
C -2.7611 -0.3867 2.9697
H -3.2815 -0.9836 2.2288
H 1.6027 0.5650 -3.6604
H 2.9947 0.7042 -0.2533
H 1.5327 0.1950 1.4894
N -0.7816 -0.4241 -0.7799
H -3.1711 -0.5885 3.9557
H -0.0187 0.9515 -3.0544
C 2.6232 0.6797 -1.2673
C 1.3672 0.3185 -1.5514
C 0.8310 0.2779 -2.9502
H 3.3078 0.9606 -2.0547
C 0.6561 -0.0784 0.9335
C 0.4434 -0.0591 -0.4761
O -1.4078 -0.7202 0.4322
H 0.4719 -0.7206 -3.1958
H -2.8561 0.6709 2.7427
C -0.5319 -0.4995 1.4329
S -1.0209 -0.8625 3.0585

Rotational constants (GHz): 3.500, 0.575, 0.506

O[C@H]1CCC=C1Cc1ccccc1, C12H14O

27
O[C@H]1CCC=C1Cc1ccccc1
H 0.5738 -0.9762 -1.1176
C -1.2539 2.4654 -1.4701
H 2.2809 -0.1343 -0.0617
H -2.0701 2.5202 -2.1769
C -0.2066 -1.0486 0.8780
C 0.8318 -1.4296 -0.1533
H 1.4425 -3.3432 0.5105
H 1.6659 3.9944 -0.6954
C 0.8442 3.2941 -0.6398
H -2.0723 0.7761 -0.4291
C 0.7228 -2.9510 -0.2087
C -1.2579 1.4875 -0.4844
C -0.7072 -3.2672 0.2587
H 0.9633 -3.3568 -1.1886
C -0.2153 1.4016 0.4403
C -0.2004 3.3727 -1.5514
H -1.3899 -3.3666 -0.5894
O 2.1589 -1.0511 0.1960
H -0.7691 -4.1960 0.8251
H -0.1957 4.1322 -2.3201
H -1.9217 -2.0087 1.7328
C 0.8341 2.3132 0.3497
H 0.6668 0.4316 2.1192
H 1.6455 2.2617 1.0657
C -0.2192 0.3159 1.4911
H -1.0920 0.4180 2.1383
C -1.0590 -2.0554 1.0811

Rotational constants (GHz): 1.675, 0.486, 0.448

CP(C)c1ncccc1F, C7H9FNP

19
CP(C)c1ncccc1F
H 1.1304 1.1956 -1.9805
H -2.6042 0.4370 -1.0836
C -1.7267 0.7222 -1.6589
C 0.8973 -0.3318 2.7668
H -1.3299 1.6631 -1.2782
H -1.1432 -0.8541 3.2969
C -0.4301 -0.6538 2.5110
H 1.2678 -0.2664 3.7787
N 1.3460 -0.1533 0.4144
C 0.0688 -0.4555 0.1466
P -0.4731 -0.6239 -1.6003
C 1.7404 -0.0979 1.6898
C -0.8172 -0.7173 1.1911
C 0.9241 0.2219 -2.4221
H 1.8197 -0.3896 -2.3498
H 0.6652 0.3404 -3.4741
H 2.7814 0.1477 1.8512
H -2.0292 0.8574 -2.6968
F -2.0876 -1.0417 0.8977

Rotational constants (GHz): 1.895, 0.962, 0.691

O=C(O)c1ccc(Oc2ccccc2)cc1, C13H10O3

26
O=C(O)c1ccc(Oc2ccccc2)cc1
C -2.6498 -1.9324 -1.4949
C -3.6852 0.1605 -2.0748
C -1.8868 -1.2954 -0.5240
C 0.0125 0.5982 0.7374
H -2.5449 -2.9982 -1.6378
O -1.3440 0.7438 0.6506
H -4.3857 0.7275 -2.6709
H 2.3910 0.9809 3.1109
O 4.9775 -0.0031 0.3057
C 4.2293 0.3127 1.1973
C 1.9476 0.7818 2.1472
H -3.0081 1.8741 -0.9422
C 0.5749 0.8636 1.9833
H -1.1915 -1.8492 0.0906
C 2.7621 0.4324 1.0691
H 0.3727 0.0719 -1.3170
C 2.1880 0.1795 -0.1749
H 2.8335 -0.0793 -1.0018
C -2.9197 0.8110 -1.1124
C -3.5499 -1.2088 -2.2720
H 5.6320 0.4780 2.4068
H -0.0758 1.1273 2.8039
H -4.1433 -1.7102 -3.0225
C -2.0264 0.0763 -0.3479
O 4.6747 0.5938 2.4413
C 0.8153 0.2631 -0.3510

Rotational constants (GHz): 1.712, 0.226, 0.212

CO[C@H](/N=C/c1nccs1)Oc1sc([C@H](O)S(N)(=O)=O)cc1N, C11H14N4O5S3

37
CO[C@H](/N=C/c1nccs1)Oc1sc([C@H](O)S(N)(=O)=O)cc1N
C -3.9430 -2.8116 0.5206
S -0.5268 0.7909 1.4870
H 2.5158 0.3061 -0.8568
H 3.4695 -4.0139 1.3280
H 3.4033 1.7095 -1.3442
H -0.1888 -0.7913 -1.4323
H -2.7227 2.7309 -2.0373
S 1.1352 -3.4783 0.8146
N -1.3411 -2.0334 -0.2078
C 0.1262 2.1569 0.6736
H -4.8211 -3.4028 0.2850
H -2.4080 -0.8228 -1.5798
O -2.7555 -0.2880 0.3928
H 1.4136 2.9189 2.2134
N 2.7220 1.2977 -0.7289
H -3.5660 1.4361 -1.4487
C -1.7595 1.6931 -0.6006
O 1.5382 4.0289 0.4594
O 3.9504 2.6983 0.8950
C 3.2107 -2.3223 -0.0498
N -2.6494 1.7925 -1.6775
C 2.8371 -3.3507 0.7641
C 1.0293 -2.1522 -0.2717
O -3.6284 -2.1003 -0.6777
H 4.2263 -2.0138 -0.2369
C -2.5225 -1.3079 -0.6065
H 2.4410 4.3242 0.6266
H -3.1208 -3.4610 0.8110
H -4.1690 -2.1189 1.3286
C 1.3850 2.8096 1.1234
O 2.7499 0.6441 1.6663
C -0.6201 2.5240 -0.4093
C -1.8307 0.7117 0.3497
C -0.2497 -1.6011 -0.7003
S 2.8499 1.7794 0.8048
N 2.1799 -1.6451 -0.6413
H -0.3600 3.3627 -1.0364

Rotational constants (GHz): 0.275, 0.193, 0.127

CO[C@H](/N=C\c1nccs1)Oc1sc([C@@H](O)S(N)(=O)=O)cc1N, C11H14N4O5S3

37
CO[C@H](/N=C\c1nccs1)Oc1sc([C@@H](O)S(N)(=O)=O)cc1N
H 0.7812 1.5878 -2.2269
C 2.6923 -1.5999 -0.4790
S 2.2345 -1.2749 1.1286
N 2.4633 2.0189 2.2993
H -3.4081 -3.0630 -1.3134
S -0.7561 1.5514 1.0371
C 1.6777 -2.2463 -1.1242
C -0.3182 -1.9316 1.8982
C 0.1851 1.3958 -1.3460
O 0.7456 4.1840 0.8540
H -4.9376 -3.1907 -0.4185
C -1.4493 0.4005 -0.0581
H 1.4270 4.8505 1.0016
N 0.5454 -2.4617 -0.3886
O 3.4490 1.6243 0.0710
H 2.0349 2.6932 2.9184
O -2.5218 -0.3481 0.3111
C -0.8609 0.4334 -1.2942
H 1.7092 -2.5783 -2.1492
H 0.1078 -1.9172 2.9001
H -4.3917 -1.6049 -0.9984
H 3.6513 -1.2947 -0.8590
N -1.2182 -0.3986 -2.3604
H -1.6315 -2.1156 -0.2889
H 1.9347 1.1603 2.2134
C -4.0689 -2.5664 -0.5976
O 3.5470 3.8844 1.1288
C 0.3446 2.0831 -0.1757
H -2.1641 -0.7412 -2.2762
C -2.2285 -1.7457 0.5471
C 1.3140 3.1825 0.0547
O -3.4221 -2.4046 0.6537
S 2.8599 2.6583 0.8568
C 0.6885 -1.9877 0.8198
H 1.6635 3.5594 -0.9122
H -1.0926 0.0432 -3.2578
N -1.5869 -1.8398 1.8309

Rotational constants (GHz): 0.375, 0.165, 0.142